Computed enthalpies of homolysis (gas phase, 298.15 K, ±0.6 kcal/mol)

**CS(=O)c1ccc(C#N)cc1**

bond: radicals formed; enthalpy of homolysis (kcal/mol)
C-S: methyl radical, [CH3] + N#Cc1ccc([S]=O)cc1; 51.4
C-S: C[S]=O + N#Cc1cc[c]cc1; 65.1
C-C: CS(=O)c1cc[c]cc1 + [C]#N; 133.0
C-H: [CH2]S(=O)c1ccc(C#N)cc1 + hydrogen atom, [H]; 102.5
C-H: CS(=O)c1[c]cc(C#N)cc1 + hydrogen atom, [H]; 113.3
C-H: CS(=O)c1c[c]c(C#N)cc1 + hydrogen atom, [H]; 114.5

**O=C(NCCl)OCCc1ccccc1**

C-N: O=[C]OCCc1ccccc1 + [NH]CCl; 101.6
C-N: [NH]C(=O)OCCc1ccccc1 + [CH2]Cl; 95.3
C-Cl: [CH2]NC(=O)OCCc1ccccc1 + chlorine atom, [Cl]; 78.9
C-O: O=[C]NCCl + [O]CCc1ccccc1; 101.4
C-O: [O]C(=O)NCCl + [CH2]Cc1ccccc1; 92.1
C-C: [CH2]OC(=O)NCCl + benzyl radical, [CH2]c1ccccc1; 78.3
C-C: [CH2]COC(=O)NCCl + phenyl radical, [c]1ccccc1; 103.9
N-H: O=C([N]CCl)OCCc1ccccc1 + hydrogen atom, [H]; 110.1
C-H: O=C(N[CH]Cl)OCCc1ccccc1 + hydrogen atom, [H]; 95.6
C-H: O=C(NCCl)O[CH]Cc1ccccc1 + hydrogen atom, [H]; 98.9
C-H: O=C(NCCl)OC[CH]c1ccccc1 + hydrogen atom, [H]; 90.1
C-H: O=C(NCCl)OCCc1[c]cccc1 + hydrogen atom, [H]; 112.9
C-H: O=C(NCCl)OCCc1c[c]ccc1 + hydrogen atom, [H]; 112.6
C-H: O=C(NCCl)OCCc1cc[c]cc1 + hydrogen atom, [H]; 112.9

**COC(=O)C(N)C(=O)NCCc1ccccc1**

C-O: methyl radical, [CH3] + NC(C([O])=O)C(=O)NCCc1ccccc1; 90.3
C-O: methoxy radical, C[O] + NC([C]=O)C(=O)NCCc1ccccc1; 101.6
C-C: CO[C]=O + N[CH]C(=O)NCCc1ccccc1; 76.9
C-N: COC(=O)[CH]C(=O)NCCc1ccccc1 + amino radical, [NH2]; 80.6
C-C: COC(=O)[CH]N + O=[C]NCCc1ccccc1; 70.8
C-N: COC(=O)C(N)[C]=O + [NH]CCc1ccccc1; 102.1
C-N: COC(=O)C(N)C([NH])=O + [CH2]Cc1ccccc1; 102.5
C-C: [CH2]NC(=O)C(N)C(=O)OC + benzyl radical, [CH2]c1ccccc1; 73.5
C-C: [CH2]CNC(=O)C(N)C(=O)OC + phenyl radical, [c]1ccccc1; 106.0
C-H: [CH2]OC(=O)C(N)C(=O)NCCc1ccccc1 + hydrogen atom, [H]; 101.7
C-H: COC(=O)[C](N)C(=O)NCCc1ccccc1 + hydrogen atom, [H]; 72.6
N-H: COC(=O)C([NH])C(=O)NCCc1ccccc1 + hydrogen atom, [H]; 104.7
N-H: COC(=O)C(N)C(=O)[N]CCc1ccccc1 + hydrogen atom, [H]; 113.0
C-H: COC(=O)C(N)C(=O)N[CH]Cc1ccccc1 + hydrogen atom, [H]; 95.8
C-H: COC(=O)C(N)C(=O)NC[CH]c1ccccc1 + hydrogen atom, [H]; 90.5
C-H: COC(=O)C(N)C(=O)NCCc1[c]cccc1 + hydrogen atom, [H]; 113.3
C-H: COC(=O)C(N)C(=O)NCCc1c[c]ccc1 + hydrogen atom, [H]; 114.5
C-H: COC(=O)C(N)C(=O)NCCc1cc[c]cc1 + hydrogen atom, [H]; 112.9